## Geometry (computed, isolated molecules, Å, at the energy minimum)

28
C12H15Cl
C -0.3370 -0.0165 0.3459
C -0.5044 -1.1983 -0.5713
H -0.4296 3.2883 3.8760
H 0.4112 -3.1369 -0.1825
C 0.7683 0.8310 0.2353
H 1.5277 0.6297 -0.5114
H -1.3862 -1.7511 -0.2480
H -0.2530 4.3152 2.4575
C 1.1023 -2.3292 -2.0754
C -0.0319 2.2155 2.0564
H 1.8743 -1.6022 -2.3406
H -2.1442 -0.3733 1.4362
C 0.9178 1.9260 1.0745
C -0.7100 -0.7914 -2.0442
H -1.8776 1.5663 2.9285
H 1.7867 2.5638 0.9713
H 1.4719 -3.3195 -2.3289
C -1.2817 0.2718 1.3261
H 0.0144 -1.7331 -3.8944
H -0.1026 0.0884 -2.2728
H 1.5341 -1.8015 0.0009
Cl -1.3195 -3.3290 -2.8236
C 0.1230 3.4160 2.9470
H -1.7455 -0.5587 -2.2816
C -0.1536 -1.9540 -2.8450
C -1.1311 1.3700 2.1695
H 1.1695 3.5885 3.1933
C 0.7067 -2.1758 -0.5987
SMILES: Cc1ccc([C@@H]2CC[C@@H](Cl)C2)cc1

36
C14H21N
N -2.7597 1.1028 -1.8141
H -2.5247 0.8434 -3.9143
C -0.5492 -0.6847 0.5473
C 3.1764 -0.1340 1.0917
H -1.8378 -1.6265 -2.4412
H -0.2445 1.3921 -0.0891
H -1.2695 -1.0050 1.3028
C -1.7986 -1.1813 -1.4484
H -0.7258 -2.7107 -0.2828
C -1.0443 0.6535 -0.0620
H 5.2118 0.5176 2.8433
C -0.6220 -1.6810 -0.6217
H -4.1367 1.3370 -3.3595
H 5.3357 -1.2318 2.7228
H -3.5960 -0.3214 -3.1059
C 4.7036 -0.4170 3.0776
H -1.6732 2.7729 -2.5624
H -2.1132 2.8459 -0.8447
H 4.6279 -0.5006 4.1599
C -3.2752 0.7172 -3.1168
C -1.5729 0.3306 -1.4726
H 1.8296 0.0778 -0.5539
H -2.7433 -1.3883 -0.9387
C -2.4541 2.5240 -1.8254
H 0.1127 -1.2582 3.1264
H -3.3527 3.0850 -2.0768
H -0.7731 0.5395 -2.2093
C 3.3456 -0.4727 2.4367
H 0.2949 -1.6202 -1.2127
C 1.9292 -0.1987 0.4890
H 4.0337 0.1865 0.5127
H -1.8551 1.0665 0.5383
C 0.8013 -0.6088 1.2064
C 0.9710 -0.9435 2.5458
H 2.3249 -1.1336 4.1990
C 2.2235 -0.8742 3.1529
SMILES: Cc1ccc([C@@H]2CC[C@@H](N(C)C)C2)cc1

30
C12H15NO2
H -0.2335 3.7673 -3.9088
H 0.4023 0.0679 2.1071
H 0.2832 -1.8482 3.4535
O 2.0778 -3.3324 1.3222
H -0.4251 -3.5963 1.1825
H 0.6917 -1.6936 -0.3453
C 0.4909 1.5944 -2.5305
C 0.6014 0.4225 -1.7888
C -0.3432 3.9530 -2.8420
N 1.6094 -3.0158 2.4064
H 0.9874 1.6677 -3.4896
C -0.7729 1.3730 -0.0809
C 0.8175 -0.8008 1.5935
H -1.7263 -2.0970 -0.1824
C -0.0262 0.2916 -0.5526
C -0.8836 2.5421 -0.8222
O 2.0050 -3.4257 3.4867
H -1.2994 4.4467 -2.6773
H 1.8919 -0.6545 1.5040
H 0.4432 4.6477 -2.5441
H -1.4732 3.3643 -0.4371
H -1.5344 -2.9625 2.3963
H -1.8593 -0.9151 1.1164
H -1.2790 1.3067 0.8743
C -0.2505 2.6742 -2.0586
C -1.1966 -1.6520 0.6577
C 0.1135 -0.9774 0.2422
C 0.4586 -2.0531 2.4037
H 1.1827 -0.4042 -2.1771
C -0.7534 -2.6908 1.6906
SMILES: Cc1ccc([C@@H]2CC[C@@H]([N+](=O)[O-])C2)cc1